Acidities (computed, gas phase, 298.15 K, machine-learned potential, ±0.5 kcal/mol)

CN(C)CC(O)=CC#N:

ion formed: atom | deprotonation enthalpy (kcal/mol)
CN(C)CC([O-])=CC#N: O | 335.2

CC(=O)CC1C=CCCC1:

CC(=O)[CH-]C1C=CCCC1: C | 363.5
[CH2-]C(=O)CC1C=CCCC1: C | 364.8

COC(=O)CC(=O)C(O)c1ccc(C)cc1:

COC(=O)[CH-]C(=O)C(O)c1ccc(C)cc1: C | 332.5
COC(=O)CC(=O)[C-](O)c1ccc(C)cc1: C | 345.4

COC(=O)CCCCCNC(C)=O:

COC(=O)[CH-]CCCCNC(C)=O: C | 355.6
COC(=O)CCCCC[N-]C(C)=O: N | 357.1
[CH2-]C(=O)NCCCCCC(=O)OC: C | 374.3

O=S(=O)(NC1CCN1)c1ncncn1:

O=S(=O)([N-]C1CCN1)c1ncncn1: N | 336.6

CN(C)C1CNC1=O:

CN(C)C1C[N-]C1=O: N | 356.5
CN(C)[C-]1CNC1=O: C | 374.9

CN(C)c1cc(C#N)n[nH]1:

CN(C)c1cc(C#N)n[n-]1: N | 334.5

O=C=CC=CB(O)O:

O=C=CC=CB([O-])O: O | 355.0

CC(N)C(=O)OCC(N)=O:

CC(N)C(=O)OCC([NH-])=O: N | 350.1
C[C-](N)C(=O)OCC(N)=O: C | 357.1
CC(N)C(=O)O[CH-]C(N)=O: C | 368.2